Bond dissociation enthalpies, computed (gas phase, 298.15 K, ±2 kJ/mol)

**CN(CC#N)[N+](=O)[O-]**

{"bond": "N-N", "radicals_formed": "C[N]CC#N + O=[N+][O-]", "bond_dissociation_enthalpy_kj_per_mol": 191}
{"bond": "C-N", "radicals_formed": "C[N][N+](=O)[O-] + [CH2]C#N", "bond_dissociation_enthalpy_kj_per_mol": 306}
{"bond": "C-H", "radicals_formed": "CN([CH]C#N)[N+](=O)[O-] + hydrogen atom ([H])", "bond_dissociation_enthalpy_kj_per_mol": 358}
{"bond": "C-N", "radicals_formed": "methyl radical ([CH3]) + N#CC[N][N+](=O)[O-]", "bond_dissociation_enthalpy_kj_per_mol": 368}
{"bond": "C-H", "radicals_formed": "[CH2]N(CC#N)[N+](=O)[O-] + hydrogen atom ([H])", "bond_dissociation_enthalpy_kj_per_mol": 402}
{"bond": "C-C", "radicals_formed": "[CH2]N(C)[N+](=O)[O-] + [C]#N", "bond_dissociation_enthalpy_kj_per_mol": 452}

**N#CCC=COCC1CC1**

{"bond": "C-O", "radicals_formed": "N#CCC=C[O] + [CH2]C1CC1", "bond_dissociation_enthalpy_kj_per_mol": 259}
{"bond": "C-H", "radicals_formed": "N#C[CH]C=COCC1CC1 + hydrogen atom ([H])", "bond_dissociation_enthalpy_kj_per_mol": 332}
{"bond": "C-C", "radicals_formed": "[CH2]C#N + [CH]=COCC1CC1", "bond_dissociation_enthalpy_kj_per_mol": 395}
{"bond": "C-H", "radicals_formed": "N#CCC=CO[CH]C1CC1 + hydrogen atom ([H])", "bond_dissociation_enthalpy_kj_per_mol": 400}
{"bond": "C-C", "radicals_formed": "[CH2]OC=CCC#N + [CH]1CC1", "bond_dissociation_enthalpy_kj_per_mol": 409}
{"bond": "C-O", "radicals_formed": "[CH]=CCC#N + [O]CC1CC1", "bond_dissociation_enthalpy_kj_per_mol": 422}
{"bond": "C-C", "radicals_formed": "[C]#N + [CH2]C=COCC1CC1", "bond_dissociation_enthalpy_kj_per_mol": 439}
{"bond": "C-H", "radicals_formed": "N#CCC=[C]OCC1CC1 + hydrogen atom ([H])", "bond_dissociation_enthalpy_kj_per_mol": 450}
{"bond": "C-H", "radicals_formed": "N#CCC=COC[C]1CC1 + hydrogen atom ([H])", "bond_dissociation_enthalpy_kj_per_mol": 451}
{"bond": "C-H", "radicals_formed": "N#CCC=COCC1[CH]C1 + hydrogen atom ([H])", "bond_dissociation_enthalpy_kj_per_mol": 456}
{"bond": "C-H", "radicals_formed": "N#CC[C]=COCC1CC1 + hydrogen atom ([H])", "bond_dissociation_enthalpy_kj_per_mol": 468}

**C(#CC1CCCCCN1)c1ccccc1**

{"bond": "C-H", "radicals_formed": "C(#Cc1ccccc1)[C]1CCCCCN1 + hydrogen atom ([H])", "bond_dissociation_enthalpy_kj_per_mol": 315}
{"bond": "C-H", "radicals_formed": "C(#CC1CCCC[CH]N1)c1ccccc1 + hydrogen atom ([H])", "bond_dissociation_enthalpy_kj_per_mol": 380}
{"bond": "N-H", "radicals_formed": "C(#CC1CCCCC[N]1)c1ccccc1 + hydrogen atom ([H])", "bond_dissociation_enthalpy_kj_per_mol": 400}
{"bond": "C-H", "radicals_formed": "C(#CC1CCC[CH]CN1)c1ccccc1 + hydrogen atom ([H])", "bond_dissociation_enthalpy_kj_per_mol": 404}
{"bond": "C-H", "radicals_formed": "C(#CC1C[CH]CCCN1)c1ccccc1 + hydrogen atom ([H])", "bond_dissociation_enthalpy_kj_per_mol": 406}
{"bond": "C-H", "radicals_formed": "C(#CC1[CH]CCCCN1)c1ccccc1 + hydrogen atom ([H])", "bond_dissociation_enthalpy_kj_per_mol": 406}
{"bond": "C-H", "radicals_formed": "C(#CC1CC[CH]CCN1)c1ccccc1 + hydrogen atom ([H])", "bond_dissociation_enthalpy_kj_per_mol": 406}
{"bond": "C-C", "radicals_formed": "[C]#Cc1ccccc1 + [CH]1CCCCCN1", "bond_dissociation_enthalpy_kj_per_mol": 471}
{"bond": "C-H", "radicals_formed": "C(#CC1CCCCCN1)c1c[c]ccc1 + hydrogen atom ([H])", "bond_dissociation_enthalpy_kj_per_mol": 471}
{"bond": "C-H", "radicals_formed": "C(#CC1CCCCCN1)c1cc[c]cc1 + hydrogen atom ([H])", "bond_dissociation_enthalpy_kj_per_mol": 472}
{"bond": "C-H", "radicals_formed": "C(#CC1CCCCCN1)c1[c]cccc1 + hydrogen atom ([H])", "bond_dissociation_enthalpy_kj_per_mol": 476}
{"bond": "C-C", "radicals_formed": "[C]#CC1CCCCCN1 + phenyl radical ([c]1ccccc1)", "bond_dissociation_enthalpy_kj_per_mol": 578}

**C=CCC(O)C=CC(=O)c1ccc(C)cc1**

{"bond": "C-C", "radicals_formed": "allyl radical ([CH2]C=C) + Cc1ccc(C(=O)C=C[CH]O)cc1", "bond_dissociation_enthalpy_kj_per_mol": 186}
{"bond": "C-H", "radicals_formed": "C=CC[C](O)C=CC(=O)c1ccc(C)cc1 + hydrogen atom ([H])", "bond_dissociation_enthalpy_kj_per_mol": 280}
{"bond": "C-O", "radicals_formed": "C=CC[CH]C=CC(=O)c1ccc(C)cc1 + hydroxyl radical ([OH])", "bond_dissociation_enthalpy_kj_per_mol": 329}
{"bond": "C-H", "radicals_formed": "C=C[CH]C(O)C=CC(=O)c1ccc(C)cc1 + hydrogen atom ([H])", "bond_dissociation_enthalpy_kj_per_mol": 363}
{"bond": "C-H", "radicals_formed": "[CH2]c1ccc(C(=O)C=CC(O)CC=C)cc1 + hydrogen atom ([H])", "bond_dissociation_enthalpy_kj_per_mol": 371}
{"bond": "C-C", "radicals_formed": "[CH]=CC(O)CC=C + Cc1ccc([C]=O)cc1", "bond_dissociation_enthalpy_kj_per_mol": 405}
{"bond": "C-C", "radicals_formed": "C=CCC(O)C=C[C]=O + Cc1cc[c]cc1", "bond_dissociation_enthalpy_kj_per_mol": 407}
{"bond": "C-C", "radicals_formed": "C=CC[CH]O + [CH]=CC(=O)c1ccc(C)cc1", "bond_dissociation_enthalpy_kj_per_mol": 412}
{"bond": "C-C", "radicals_formed": "vinyl radical ([CH]=C) + [CH2]C(O)C=CC(=O)c1ccc(C)cc1", "bond_dissociation_enthalpy_kj_per_mol": 427}
{"bond": "C-C", "radicals_formed": "C=CCC(O)C=CC(=O)c1cc[c]cc1 + methyl radical ([CH3])", "bond_dissociation_enthalpy_kj_per_mol": 431}
{"bond": "C-H", "radicals_formed": "C=CCC(O)C=[C]C(=O)c1ccc(C)cc1 + hydrogen atom ([H])", "bond_dissociation_enthalpy_kj_per_mol": 447}
{"bond": "C-H", "radicals_formed": "C=CCC(O)[C]=CC(=O)c1ccc(C)cc1 + hydrogen atom ([H])", "bond_dissociation_enthalpy_kj_per_mol": 449}
{"bond": "O-H", "radicals_formed": "C=CCC([O])C=CC(=O)c1ccc(C)cc1 + hydrogen atom ([H])", "bond_dissociation_enthalpy_kj_per_mol": 449}
{"bond": "C-H", "radicals_formed": "C=[C]CC(O)C=CC(=O)c1ccc(C)cc1 + hydrogen atom ([H])", "bond_dissociation_enthalpy_kj_per_mol": 451}
{"bond": "C-H", "radicals_formed": "[CH]=CCC(O)C=CC(=O)c1ccc(C)cc1 + hydrogen atom ([H])", "bond_dissociation_enthalpy_kj_per_mol": 465}
{"bond": "C-H", "radicals_formed": "C=CCC(O)C=CC(=O)c1c[c]c(C)cc1 + hydrogen atom ([H])", "bond_dissociation_enthalpy_kj_per_mol": 468}
{"bond": "C-H", "radicals_formed": "C=CCC(O)C=CC(=O)c1[c]cc(C)cc1 + hydrogen atom ([H])", "bond_dissociation_enthalpy_kj_per_mol": 469}

**(4-aminophenyl)cyclohexane (Nc1ccc(C2CCCCC2)cc1)**

{"bond": "C-H", "radicals_formed": "Nc1ccc([C]2CCCCC2)cc1 + hydrogen atom ([H])", "bond_dissociation_enthalpy_kj_per_mol": 368}
{"bond": "N-H", "radicals_formed": "[NH]c1ccc(C2CCCCC2)cc1 + hydrogen atom ([H])", "bond_dissociation_enthalpy_kj_per_mol": 376}
{"bond": "C-H", "radicals_formed": "Nc1ccc(C2C[CH]CCC2)cc1 + hydrogen atom ([H])", "bond_dissociation_enthalpy_kj_per_mol": 414}
{"bond": "C-H", "radicals_formed": "Nc1ccc(C2[CH]CCCC2)cc1 + hydrogen atom ([H])", "bond_dissociation_enthalpy_kj_per_mol": 414}
{"bond": "C-H", "radicals_formed": "Nc1ccc(C2CC[CH]CC2)cc1 + hydrogen atom ([H])", "bond_dissociation_enthalpy_kj_per_mol": 414}
{"bond": "C-C", "radicals_formed": "Nc1cc[c]cc1 + [CH]1CCCCC1", "bond_dissociation_enthalpy_kj_per_mol": 429}
{"bond": "C-N", "radicals_formed": "amino radical ([NH2]) + [c]1ccc(C2CCCCC2)cc1", "bond_dissociation_enthalpy_kj_per_mol": 434}
{"bond": "C-H", "radicals_formed": "Nc1c[c]c(C2CCCCC2)cc1 + hydrogen atom ([H])", "bond_dissociation_enthalpy_kj_per_mol": 470}
{"bond": "C-H", "radicals_formed": "Nc1[c]cc(C2CCCCC2)cc1 + hydrogen atom ([H])", "bond_dissociation_enthalpy_kj_per_mol": 472}

**C=CC1CCCN1**

{"bond": "C-H", "radicals_formed": "C=C[C]1CCCN1 + hydrogen atom ([H])", "bond_dissociation_enthalpy_kj_per_mol": 314}
{"bond": "C-H", "radicals_formed": "C=CC1CC[CH]N1 + hydrogen atom ([H])", "bond_dissociation_enthalpy_kj_per_mol": 379}
{"bond": "C-C", "radicals_formed": "vinyl radical ([CH]=C) + [CH]1CCCN1", "bond_dissociation_enthalpy_kj_per_mol": 389}
{"bond": "N-H", "radicals_formed": "C=CC1CCC[N]1 + hydrogen atom ([H])", "bond_dissociation_enthalpy_kj_per_mol": 391}
{"bond": "C-H", "radicals_formed": "C=CC1C[CH]CN1 + hydrogen atom ([H])", "bond_dissociation_enthalpy_kj_per_mol": 408}
{"bond": "C-H", "radicals_formed": "C=CC1[CH]CCN1 + hydrogen atom ([H])", "bond_dissociation_enthalpy_kj_per_mol": 409}
{"bond": "C-H", "radicals_formed": "C=[C]C1CCCN1 + hydrogen atom ([H])", "bond_dissociation_enthalpy_kj_per_mol": 454}
{"bond": "C-H", "radicals_formed": "[CH]=CC1CCCN1 + hydrogen atom ([H])", "bond_dissociation_enthalpy_kj_per_mol": 465}